Vibrations, calculated (isolated molecules, harmonic):

**CC(C)[C@H]1C[C@H]2CC[C@@H](S)C[C@H]2C[C@@]1(C)CO, C15H28OS**

Harmonic vibrations (cm^-1): 48, 64, 71, 125, 136, 144, 177, 192, 202, 222, 231, 248, 255, 260, 274, 278, 288, 316, 319, 338, 343, 382, 389, 425, 437, 451, 473, 498, 554, 587, 638, 669, 725, 775, 790, 826, 855, 864, 899, 914, 919, 926, 939, 947, 957, 970, 979, 997, 1007, 1030, 1049, 1060, 1075, 1080, 1096, 1111, 1117, 1132, 1150, 1160, 1180, 1189, 1209, 1211, 1226, 1234, 1262, 1270, 1287, 1295, 1300, 1310, 1332, 1348, 1352, 1366, 1373, 1374, 1380, 1390, 1390, 1395, 1400, 1403, 1406, 1409, 1415, 1425, 1426, 1486, 1490, 1490, 1494, 1496, 1499, 1505, 1510, 1514, 1515, 1519, 1528, 2699, 2976, 2989, 3001, 3015, 3018, 3022, 3024, 3027, 3030, 3031, 3039, 3044, 3048, 3048, 3057, 3068, 3073, 3085, 3091, 3097, 3102, 3106, 3107, 3109, 3117, 3128, 3846
Zero-point energy: 257.3 kcal/mol
Entropy at 298.15 K (vibrations below 60 cm^-1 counted as 60): 562.4 J/(mol K)
Rotational constants (GHz): 0.618, 0.276, 0.241

**CC(C)[C@H]1C[C@H]2CC[C@H]2[C@H]1CNc1cnn(/C=N\O)n1, C14H23N5O**

Harmonic vibrations (cm^-1): 18, 23, 49, 74, 89, 99, 114, 130, 136, 167, 202, 213, 226, 253, 282, 303, 328, 344, 358, 373, 397, 442, 459, 482, 546, 554, 570, 596, 640, 647, 666, 685, 691, 723, 738, 771, 824, 834, 838, 854, 888, 892, 899, 916, 932, 942, 960, 962, 970, 975, 998, 1004, 1021, 1046, 1054, 1070, 1091, 1104, 1115, 1141, 1172, 1180, 1194, 1202, 1208, 1223, 1239, 1256, 1264, 1270, 1276, 1286, 1300, 1305, 1314, 1342, 1347, 1349, 1359, 1362, 1366, 1385, 1401, 1403, 1405, 1409, 1422, 1457, 1483, 1493, 1496, 1499, 1501, 1512, 1516, 1520, 1524, 1573, 1623, 1667, 2980, 3013, 3020, 3028, 3031, 3042, 3059, 3064, 3070, 3074, 3090, 3098, 3103, 3106, 3108, 3112, 3115, 3121, 3127, 3252, 3278, 3499, 3591
Zero-point energy: 234.2 kcal/mol
Entropy at 298.15 K (vibrations below 60 cm^-1 counted as 60): 585.4 J/(mol K)
Rotational constants (GHz): 0.594, 0.179, 0.147

**CC(C)[C@H]1C[C@H]2CC[C@@H]2[C@H]1CNc1cnn(/C=N\O)n1, C14H23N5O**

Harmonic vibrations (cm^-1): 19, 24, 39, 55, 86, 105, 108, 132, 148, 171, 197, 228, 258, 275, 290, 301, 306, 335, 361, 388, 392, 440, 458, 482, 508, 530, 548, 556, 608, 637, 641, 659, 687, 716, 745, 790, 798, 827, 830, 856, 890, 897, 901, 924, 932, 946, 956, 964, 978, 997, 1000, 1011, 1029, 1036, 1080, 1092, 1094, 1110, 1133, 1156, 1167, 1177, 1190, 1199, 1206, 1211, 1226, 1249, 1252, 1264, 1265, 1282, 1295, 1312, 1317, 1337, 1345, 1354, 1357, 1391, 1395, 1397, 1403, 1413, 1418, 1423, 1426, 1428, 1488, 1493, 1494, 1500, 1503, 1505, 1513, 1519, 1548, 1575, 1622, 1666, 2957, 3002, 3005, 3023, 3028, 3034, 3035, 3057, 3060, 3067, 3070, 3098, 3105, 3108, 3119, 3119, 3120, 3136, 3138, 3251, 3275, 3489, 3599
Zero-point energy: 234.0 kcal/mol
Entropy at 298.15 K (vibrations below 60 cm^-1 counted as 60): 585.7 J/(mol K)
Rotational constants (GHz): 0.461, 0.225, 0.171

**CC(C)[C@H]1C[C@H]2CC[C@H]2S1, C9H16S**

Harmonic vibrations (cm^-1): 66, 74, 150, 172, 231, 240, 300, 311, 331, 360, 392, 444, 495, 534, 635, 706, 736, 825, 863, 890, 903, 932, 944, 951, 967, 983, 989, 1021, 1077, 1082, 1107, 1135, 1156, 1174, 1203, 1214, 1228, 1252, 1260, 1265, 1278, 1291, 1302, 1336, 1352, 1372, 1391, 1405, 1423, 1482, 1489, 1493, 1500, 1504, 1511, 1518, 3013, 3024, 3028, 3029, 3033, 3064, 3073, 3078, 3092, 3099, 3100, 3105, 3117, 3119, 3120, 3140
Zero-point energy: 146.5 kcal/mol
Entropy at 298.15 K (vibrations below 60 cm^-1 counted as 60): 416.6 J/(mol K)
Rotational constants (GHz): 2.255, 0.772, 0.631